Electron affinities of radicals, computed (isolated molecules, 298.15 K, from a machine-learned potential, ±0.02 eV)

radical,anion,electron affinity (eV)
CC(C)(C)[CH]C(=O)C=CCc1ccccc1,CC(C)(C)[CH-]C(=O)C=CCc1ccccc1,2.147
FC(F)(F)C1=C[N]C(Br)=N1,FC(F)(F)c1c[n-]c(Br)n1,3.698
COC([O])CC(C)=O,COC([O-])CC(C)=O,2.819
COC(O)[CH]C(C)=O,COC(O)[CH-]C(C)=O,2.534
[CH2]C(=O)CC(O)OC,[CH2-]C(=O)CC(O)OC,2.354
[CH2]C(=O)NCC(C)(C)CO,[CH2-]C(=O)NCC(C)(C)CO,1.985
CC(=O)[N]CC(C)(C)CO,CC(=O)[N-]CC(C)(C)CO,3.113
N#C[CH]NC(=O)OCC#N,N#C[CH-]NC(=O)OCC#N,1.901
N#CC[N]C(=O)OCC#N,N#CC[N-]C(=O)OCC#N,3.935
N#C[CH]OC(=O)NCC#N,N#C[CH-]OC(=O)NCC#N,1.890